Acidities, computed (gas phase, 298.15 K, from a machine-learned potential, ±0.6 kcal/mol):

**CCc1c[nH]c2cc(C)ccc12**

{"ion_formed": "CCc1c[n-]c2cc(C)ccc12", "atom": "N", "deprotonation_enthalpy_kcal_per_mol": 350.8}

**CCc1c[nH]c2cc(C3CC3)ccc12**

{"ion_formed": "CCc1c[n-]c2cc(C3CC3)ccc12", "atom": "N", "deprotonation_enthalpy_kcal_per_mol": 350.1}

**CCc1c[nH]c2cc(CO)ccc12**

{"ion_formed": "CCc1c[n-]c2cc(CO)ccc12", "atom": "N", "deprotonation_enthalpy_kcal_per_mol": 345.7}
{"ion_formed": "CCc1c[nH]c2cc(C[O-])ccc12", "atom": "O", "deprotonation_enthalpy_kcal_per_mol": 369.8}

**CCc1c[nH]c2cc(Cl)ccc12**

{"ion_formed": "CCc1c[n-]c2cc(Cl)ccc12", "atom": "N", "deprotonation_enthalpy_kcal_per_mol": 344.3}

**CCc1c[nH]c2cc(N(C)C)ccc12**

{"ion_formed": "CCc1c[n-]c2cc(N(C)C)ccc12", "atom": "N", "deprotonation_enthalpy_kcal_per_mol": 350.8}

**CCc1c[nH]c2cc(N)ccc12**

{"ion_formed": "CCc1c[n-]c2cc(N)ccc12", "atom": "N", "deprotonation_enthalpy_kcal_per_mol": 352.2}
{"ion_formed": "CCc1c[nH]c2cc([NH-])ccc12", "atom": "N", "deprotonation_enthalpy_kcal_per_mol": 368.3}

**CCc1c[nH]c2cc(S)ccc12**

{"ion_formed": "CCc1c[nH]c2cc([S-])ccc12", "atom": "S", "deprotonation_enthalpy_kcal_per_mol": 341.6}
{"ion_formed": "CCc1c[n-]c2cc(S)ccc12", "atom": "N", "deprotonation_enthalpy_kcal_per_mol": 344.9}

**CCc1c[nH]c2cc(SC)ccc12**

{"ion_formed": "CCc1c[n-]c2cc(SC)ccc12", "atom": "N", "deprotonation_enthalpy_kcal_per_mol": 345.4}

**CCc1ccc2c(Br)c[nH]c2c1**

{"ion_formed": "CCc1ccc2c(Br)c[n-]c2c1", "atom": "N", "deprotonation_enthalpy_kcal_per_mol": 341.6}

**CCc1ccc2c(C#N)c[nH]c2c1**

{"ion_formed": "CCc1ccc2c(C#N)c[n-]c2c1", "atom": "N", "deprotonation_enthalpy_kcal_per_mol": 332.7}

**CCc1ccc2c(C(=O)O)c[nH]c2c1**

{"ion_formed": "CCc1ccc2c(C(=O)O)c[n-]c2c1", "atom": "N", "deprotonation_enthalpy_kcal_per_mol": 336.8}
{"ion_formed": "CCc1ccc2c(C(=O)[O-])c[nH]c2c1", "atom": "O", "deprotonation_enthalpy_kcal_per_mol": 344.2}

**CCc1ccc2c(C(=O)OC)c[nH]c2c1**

{"ion_formed": "CCc1ccc2c(C(=O)OC)c[n-]c2c1", "atom": "N", "deprotonation_enthalpy_kcal_per_mol": 338.3}